Enthalpies of homolysis (calculated, isolated molecules, 298.15 K, ±2 kJ/mol)

C[Si](C)(C)c1cnsc1

bond	radicals formed	enthalpy of homolysis (kJ/mol)
C-H	C[Si](C)(C)c1[c]snc1 + hydrogen atom ([H])	485.6
C-H	C[Si](C)(C)c1[c]nsc1 + hydrogen atom ([H])	460.1
C-Si	C[Si](C)C + [c]1cnsc1	458.7
C-H	[CH2][Si](C)(C)c1cnsc1 + hydrogen atom ([H])	424.5
C-Si	methyl radical ([CH3]) + C[Si](C)c1cnsc1	392.3

O=[N+]([O-])PCc1cccs1

bond	radicals formed	enthalpy of homolysis (kJ/mol)
C-H	O=[N+]([O-])PCc1cc[c]s1 + hydrogen atom ([H])	493.7
C-H	O=[N+]([O-])PCc1[c]ccs1 + hydrogen atom ([H])	487.4
C-H	O=[N+]([O-])PCc1c[c]cs1 + hydrogen atom ([H])	484.1
C-C	[CH2]P[N+](=O)[O-] + [c]1cccs1	441.1
C-H	O=[N+]([O-])P[CH]c1cccs1 + hydrogen atom ([H])	351.8
P-H	O=[N+]([O-])[P]Cc1cccs1 + hydrogen atom ([H])	338.8
C-P	O=[N+]([O-])[PH] + [CH2]c1cccs1	258.4
N-P	O=[N+][O-] + [PH]Cc1cccs1	197.5

FC(F)(F)c1cocc1C1CC1

bond	radicals formed	enthalpy of homolysis (kJ/mol)
C-F	fluorine atom ([F]) + F[C](F)c1cocc1C1CC1	508.6
C-C	FC(F)(F)c1[c]coc1 + [CH]1CC1	507.0
C-H	FC(F)(F)c1[c]occ1C1CC1 + hydrogen atom ([H])	505.4
C-H	FC(F)(F)c1co[c]c1C1CC1 + hydrogen atom ([H])	504.7
C-C	F[C](F)F + [c]1cocc1C1CC1	491.0
C-H	FC(F)(F)c1cocc1C1[CH]C1 + hydrogen atom ([H])	455.8
C-H	FC(F)(F)c1cocc1[C]1CC1 + hydrogen atom ([H])	415.0